Conformers (computed, gas phase, atoms numbered as in the SMILES, hydrogens last, from a machine-learned potential, ±0.1 kcal/mol)

O=C(/C=C(/O)c1ccccc1)COC(F)(F)F:

conformer	shape	energy above the lowest (kcal/mol)
1	O1-C2-C3-C4 11°; C3-C4-O5-H19 -170°; C3-C4-C6-C7 -132°; O1-C2-C12-O13 -158°; C2-C12-O13-C14 87°	0.00
2	O1-C2-C3-C4 -4°; C3-C4-O5-H19 -173°; C3-C4-C6-C7 54°; O1-C2-C12-O13 -172°; C2-C12-O13-C14 -169°	0.10
3	O1-C2-C3-C4 -2°; C3-C4-O5-H19 -172°; C3-C4-C6-C7 -130°; O1-C2-C12-O13 -3°; C2-C12-O13-C14 -95°	1.14
4	O1-C2-C3-C4 4°; C3-C4-O5-H19 172°; C3-C4-C6-C7 131°; O1-C2-C12-O13 -1°; C2-C12-O13-C14 179°	1.25

O=C(/C=C(\O)c1ccccc1)COC(F)(F)F:

conformer	shape	energy above the lowest (kcal/mol)
1	O1-C2-C3-C4 -1°; C3-C4-O5-H19 0°; C3-C4-C6-C7 14°; O1-C2-C12-O13 -179°; C2-C12-O13-C14 -179°; hydrogen bond O5-H···O1 1.62 Å	0.00
2	O1-C2-C3-C4 1°; C3-C4-O5-H19 0°; C3-C4-C6-C7 -14°; O1-C2-C12-O13 -172°; C2-C12-O13-C14 97°; hydrogen bond O5-H···O1 1.63 Å	0.30
3	O1-C2-C3-C4 0°; C3-C4-O5-H19 0°; C3-C4-C6-C7 -17°; O1-C2-C12-O13 176°; C2-C12-O13-C14 -103°; hydrogen bond O5-H···O1 1.63 Å	0.37
4	O1-C2-C3-C4 0°; C3-C4-O5-H19 0°; C3-C4-C6-C7 -162°; O1-C2-C12-O13 7°; C2-C12-O13-C14 93°; hydrogen bond O5-H···O1 1.65 Å	2.34
5	O1-C2-C3-C4 0°; C3-C4-O5-H19 0°; C3-C4-C6-C7 -19°; O1-C2-C12-O13 -5°; C2-C12-O13-C14 172°; hydrogen bond O5-H···O1 1.66 Å	2.42